Geometry and vibrations (calculated, isolated molecules, Å, at the energy minimum):

CN(C)COCOCS(C)(=O)=O, C6H15NO4S:

Vibrational wavenumbers, cm⁻¹: 16, 30, 50, 69, 121, 133, 179, 189, 215, 235, 241, 253, 302, 329, 374, 403, 432, 444, 458, 527, 535, 648, 701, 794, 870, 902, 944, 954, 972, 1009, 1053, 1077, 1092, 1109, 1124, 1145, 1172, 1195, 1209, 1237, 1274, 1328, 1335, 1353, 1355, 1365, 1378, 1417, 1440, 1444, 1458, 1466, 1470, 1474, 1489, 1502, 1514, 1523, 1528, 1532, 2992, 3000, 3022, 3048, 3054, 3065, 3082, 3086, 3088, 3123, 3125, 3128, 3138, 3172, 3181
Zero-point energy: 142.5 kcal/mol
Entropy at 298.15 K (vibrations below 60 cm^-1 counted as 60): 500.9 J/(mol K)
Rotational constants (GHz): 1.986, 0.329, 0.317

27
C6H15NO4S
C -1.64 -2.79 1.97
N -1.71 -2.33 0.59
C -2.78 -1.37 0.40
C -0.46 -1.88 0.09
O 0.02 -0.74 0.83
C 1.25 -0.28 0.39
O 1.16 0.33 -0.89
C 0.39 1.50 -0.90
S 1.39 2.96 -0.59
C 2.56 2.92 -1.91
O 2.11 2.76 0.64
O 0.53 4.09 -0.76
H -0.83 -3.51 2.07
H -1.47 -1.98 2.68
H -2.57 -3.29 2.22
H -3.73 -1.84 0.63
H -2.80 -1.05 -0.65
H -2.66 -0.48 1.03
H -0.57 -1.60 -0.96
H 0.28 -2.68 0.18
H 1.96 -1.10 0.25
H 1.61 0.43 1.13
H -0.38 1.51 -0.13
H -0.06 1.62 -1.88
H 2.04 3.05 -2.85
H 3.23 3.76 -1.73
H 3.11 1.98 -1.87

CS[C@@]1(Cl)C[C@@H](C(=O)N[C@H]2CCCO2)C[C@@H](S(C)(=O)=O)C1, C13H22ClNO4S2:

Vibrational wavenumbers, cm⁻¹: 8, 34, 36, 50, 60, 64, 78, 97, 103, 126, 135, 159, 179, 191, 200, 212, 215, 230, 251, 260, 279, 285, 330, 353, 364, 382, 393, 425, 443, 460, 491, 513, 528, 553, 584, 614, 729, 736, 746, 760, 766, 797, 856, 873, 882, 890, 896, 912, 941, 948, 958, 962, 970, 972, 979, 990, 998, 1019, 1039, 1083, 1107, 1115, 1122, 1135, 1140, 1164, 1180, 1201, 1209, 1219, 1220, 1234, 1269, 1275, 1297, 1312, 1317, 1332, 1344, 1350, 1354, 1355, 1361, 1371, 1376, 1388, 1396, 1401, 1413, 1460, 1466, 1473, 1482, 1487, 1492, 1494, 1502, 1508, 1524, 1538, 1730, 3039, 3044, 3048, 3052, 3052, 3059, 3063, 3065, 3067, 3070, 3088, 3109, 3111, 3111, 3115, 3131, 3148, 3149, 3150, 3167, 3180, 3643
Zero-point energy: 221.8 kcal/mol
Entropy at 298.15 K (vibrations below 60 cm^-1 counted as 60): 669.3 J/(mol K)
Rotational constants (GHz): 0.289, 0.144, 0.109

43
C13H22ClNO4S2
C 2.56 -4.37 -0.41
S 1.66 -3.75 -1.83
C 0.51 -2.59 -1.07
Cl -0.63 -3.49 0.04
C 1.21 -1.51 -0.25
C 0.25 -0.43 0.23
C 1.04 0.68 0.91
O 2.10 1.09 0.46
N 0.47 1.21 2.01
C 1.14 2.25 2.79
C 1.06 3.61 2.12
C -0.28 4.13 2.63
C -0.27 3.61 4.06
O 0.44 2.36 4.01
C -0.52 0.18 -0.95
C -1.26 -0.92 -1.70
S -2.15 -0.15 -3.05
C -3.13 -1.45 -3.73
O -3.05 0.81 -2.48
O -1.20 0.26 -4.05
C -0.31 -1.99 -2.21
H 3.18 -5.18 -0.78
H 1.87 -4.76 0.34
H 3.20 -3.61 0.03
H 1.72 -1.97 0.60
H 1.97 -1.05 -0.88
H -0.47 -0.86 0.94
H -0.32 0.77 2.45
H 2.16 1.93 2.98
H 1.14 3.53 1.04
H 1.88 4.24 2.49
H -1.10 3.68 2.06
H -0.37 5.21 2.58
H 0.26 4.29 4.72
H -1.26 3.42 4.46
H 0.19 0.66 -1.62
H -1.22 0.93 -0.60
H -2.03 -1.36 -1.06
H -2.49 -2.21 -4.18
H -3.77 -1.87 -2.96
H -3.74 -0.97 -4.50
H 0.39 -1.54 -2.92
H -0.83 -2.80 -2.72

CS[C@@]1(Cl)C[C@@H](C(=O)N[C@H]2CCCO2)C[C@H](S(C)(=O)=O)C1, C13H22ClNO4S2:

Vibrational wavenumbers, cm⁻¹: 9, 33, 46, 58, 62, 73, 84, 90, 97, 128, 155, 162, 184, 198, 207, 222, 233, 234, 238, 264, 282, 287, 342, 364, 370, 392, 407, 437, 443, 468, 487, 500, 530, 579, 614, 634, 678, 733, 742, 754, 769, 777, 840, 872, 884, 888, 895, 913, 940, 944, 959, 962, 969, 971, 978, 981, 995, 1018, 1038, 1080, 1084, 1116, 1122, 1130, 1150, 1163, 1174, 1205, 1215, 1221, 1232, 1256, 1269, 1276, 1299, 1317, 1323, 1333, 1344, 1350, 1352, 1355, 1362, 1366, 1373, 1395, 1398, 1403, 1423, 1463, 1465, 1469, 1474, 1482, 1491, 1494, 1496, 1502, 1528, 1538, 1725, 3033, 3038, 3043, 3044, 3051, 3054, 3062, 3064, 3069, 3084, 3088, 3096, 3106, 3112, 3115, 3131, 3147, 3149, 3150, 3166, 3175, 3637
Zero-point energy: 221.9 kcal/mol
Entropy at 298.15 K (vibrations below 60 cm^-1 counted as 60): 663.2 J/(mol K)
Rotational constants (GHz): 0.320, 0.150, 0.120

43
C13H22ClNO4S2
C 0.31 -2.49 4.21
S 0.43 -0.71 4.45
C 0.80 -0.14 2.77
Cl 2.35 -0.87 2.19
C -0.30 -0.51 1.78
C -0.09 0.16 0.42
C -1.24 -0.25 -0.49
O -2.37 0.19 -0.35
N -0.93 -1.15 -1.45
C -1.96 -1.78 -2.26
C -2.43 -0.87 -3.39
C -1.41 -1.18 -4.48
C -1.22 -2.67 -4.29
O -1.38 -2.91 -2.88
C -0.09 1.67 0.58
C 0.96 2.15 1.57
S 2.60 2.29 0.81
C 2.50 3.87 0.02
O 3.57 2.39 1.85
O 2.75 1.31 -0.23
C 0.96 1.37 2.89
H 1.21 -2.87 3.73
H -0.57 -2.76 3.64
H 0.24 -2.92 5.20
H -0.35 -1.59 1.67
H -1.26 -0.17 2.20
H 0.86 -0.17 -0.00
H -0.02 -1.58 -1.47
H -2.77 -2.09 -1.61
H -3.43 -1.18 -3.70
H -2.47 0.17 -3.08
H -0.48 -0.65 -4.29
H -1.76 -0.93 -5.48
H -1.99 -3.24 -4.82
H -0.24 -3.04 -4.58
H 0.06 2.15 -0.39
H -1.08 1.98 0.94
H 0.77 3.20 1.84
H 2.41 4.65 0.77
H 3.43 3.97 -0.53
H 1.66 3.88 -0.68
H 0.10 1.73 3.46
H 1.86 1.60 3.47

CP(C)n1c(Br)nnc1/C=N\O, C5H8BrN4OP:

Vibrational wavenumbers, cm⁻¹: 46, 62, 87, 138, 146, 148, 188, 196, 206, 252, 273, 298, 307, 349, 462, 496, 544, 643, 676, 697, 723, 732, 765, 834, 867, 883, 886, 917, 976, 988, 1021, 1094, 1150, 1286, 1309, 1324, 1338, 1395, 1458, 1460, 1469, 1471, 1481, 1520, 1578, 1628, 3042, 3042, 3126, 3126, 3154, 3155, 3219, 3373
Zero-point energy: 88.6 kcal/mol
Entropy at 298.15 K (vibrations below 60 cm^-1 counted as 60): 479.0 J/(mol K)
Rotational constants (GHz): 0.947, 0.412, 0.311

20
C5H8BrN4OP
C -0.32 1.67 -1.90
P 0.75 0.44 -1.08
C 0.73 -0.94 -2.27
N -0.33 -0.17 0.18
C -1.60 -0.69 0.21
Br -2.69 -0.94 -1.28
N -2.00 -1.01 1.40
N -0.96 -0.69 2.24
C 0.02 -0.20 1.52
C 1.29 0.25 2.07
N 1.64 0.23 3.31
O 0.75 -0.25 4.22
H 0.25 2.08 -2.73
H -1.25 1.25 -2.29
H -0.54 2.48 -1.21
H 1.38 -0.64 -3.10
H -0.26 -1.18 -2.65
H 1.17 -1.81 -1.80
H 2.04 0.64 1.39
H -0.08 -0.53 3.76

COC(=O)C[C@@H](C)O[N+](=O)[O-], C5H9NO5:

Vibrational wavenumbers, cm⁻¹: 32, 56, 68, 114, 148, 158, 172, 213, 258, 296, 327, 348, 415, 480, 593, 600, 716, 730, 776, 874, 899, 919, 923, 969, 1033, 1100, 1134, 1182, 1186, 1217, 1239, 1267, 1311, 1356, 1375, 1422, 1422, 1464, 1482, 1498, 1503, 1508, 1509, 1697, 1792, 3056, 3067, 3069, 3114, 3126, 3144, 3152, 3153, 3185
Zero-point energy: 97.0 kcal/mol
Entropy at 298.15 K (vibrations below 60 cm^-1 counted as 60): 452.0 J/(mol K)
Rotational constants (GHz): 2.302, 0.536, 0.480

20
C5H9NO5
C -1.32 -3.28 -0.16
O -0.85 -2.13 0.57
C -0.44 -1.12 -0.20
O -0.47 -1.13 -1.41
C 0.06 0.03 0.64
C 0.44 1.23 -0.21
C -0.76 1.98 -0.75
O 1.11 2.21 0.63
N 2.45 1.91 0.91
O 2.97 2.72 1.63
O 2.93 0.91 0.42
H -0.53 -3.66 -0.80
H -2.18 -3.01 -0.77
H -1.60 -4.00 0.60
H -0.70 0.30 1.37
H 0.92 -0.34 1.20
H 1.11 0.93 -1.01
H -1.38 2.34 0.06
H -0.43 2.82 -1.35
H -1.34 1.30 -1.38

CN(C)[C@@H]1SN[C@@H](Sc2nccnn2)[C@H]1C(=O)O, C9H13N5O2S2:

Vibrational wavenumbers, cm⁻¹: 24, 47, 57, 59, 84, 104, 124, 154, 169, 190, 213, 237, 257, 259, 268, 293, 357, 360, 372, 409, 438, 473, 486, 491, 507, 598, 634, 638, 688, 703, 761, 782, 790, 801, 851, 875, 880, 919, 979, 1001, 1004, 1014, 1041, 1057, 1075, 1079, 1108, 1112, 1125, 1162, 1176, 1184, 1199, 1230, 1240, 1246, 1257, 1287, 1314, 1332, 1360, 1393, 1417, 1440, 1448, 1452, 1475, 1492, 1508, 1515, 1530, 1568, 1585, 1796, 2961, 2990, 3079, 3088, 3091, 3116, 3126, 3128, 3149, 3182, 3213, 3455, 3755
Zero-point energy: 148.5 kcal/mol
Entropy at 298.15 K (vibrations below 60 cm^-1 counted as 60): 563.4 J/(mol K)
Rotational constants (GHz): 0.585, 0.248, 0.221

31
C9H13N5O2S2
C 3.86 -0.50 0.73
N 2.43 -0.61 0.49
C 1.70 -0.76 1.74
C 1.96 0.44 -0.37
S 2.10 2.17 0.36
N 0.48 2.63 -0.01
C -0.28 1.40 0.07
S -1.96 1.76 -0.50
C -2.78 0.29 -0.01
N -4.08 0.26 -0.36
C -4.72 -0.84 0.01
C -4.05 -1.85 0.71
N -2.77 -1.74 1.03
N -2.11 -0.64 0.66
C 0.48 0.31 -0.74
C 0.28 0.55 -2.21
O 0.68 1.53 -2.80
O -0.43 -0.42 -2.80
H 4.38 -0.45 -0.22
H 4.20 -1.38 1.27
H 4.11 0.39 1.32
H 2.09 -1.64 2.26
H 0.64 -0.93 1.56
H 1.81 0.11 2.40
H 2.58 0.43 -1.27
H 0.48 2.95 -0.98
H -0.33 1.08 1.11
H -5.76 -0.92 -0.24
H -4.55 -2.75 1.03
H 0.11 -0.68 -0.48
H -0.54 -0.16 -3.73